**Bond dissociation enthalpy by substituent, computed (isolated molecules, 298.15 K, ±0.6 kcal/mol)**

| substituent | molecule | product | bond dissociation enthalpy (kcal/mol) |
| --- | --- | --- | --- |
| methyl | CC(Cc1ccccc1)c1ccccc1 | CC(Cc1ccccc1)c1[c]cccc1 + [H] | 111.7 |
| cyanomethyl | N#CCC(Cc1ccccc1)c1ccccc1 | N#CCC(Cc1ccccc1)c1[c]cccc1 + [H] | 111.9 |
| H | c1ccc(CCc2ccccc2)cc1 | [c]1ccccc1CCc1ccccc1 + [H] | 112.4 |
| cyano | N#CC(Cc1ccccc1)c1ccccc1 | N#CC(Cc1ccccc1)c1[c]cccc1 + [H] | 112.7 |
| methylsulfonyl | CS(=O)(=O)C(Cc1ccccc1)c1ccccc1 | CS(=O)(=O)C(Cc1ccccc1)c1[c]cccc1 + [H] | 112.9 |
| propynyl | CC#CC(Cc1ccccc1)c1ccccc1 | CC#CC(Cc1ccccc1)c1[c]cccc1 + [H] | 113.0 |
| methoxy | COC(Cc1ccccc1)c1ccccc1 | COC(Cc1ccccc1)c1[c]cccc1 + [H] | 113.0 |
| bromo | BrC(Cc1ccccc1)c1ccccc1 | BrC(Cc1ccccc1)c1[c]cccc1 + [H] | 113.2 |